Distorted molecules: computed positions (Å) and forces (kcal/mol/Å, ±0.2); atoms in the order of the SMILES, hydrogens last

# N#Cc1ccc(/C=C/[C@H](O)c2ccco2)cc1

Energy above the relaxed shape: 268.5 kcal/mol

N1: at (3.358, 5.252, -2.975); force (94.9, 225.9, -122.5)
C2: at (3.013, 4.328, -2.536); force (-152.3, -243.6, 179.9)
C3: at (2.335, 3.212, -1.535); force (-17.3, 182.6, -70.4)
C4: at (3.165, 2.267, -1.550); force (-186.9, -165.2, 175.2)
C5: at (2.566, 1.078, -0.794); force (325.0, -40.5, -129.7)
C6: at (1.514, 1.062, -0.238); force (-360.4, 54.2, 187.2)
C7: at (0.736, -0.037, 0.611); force (542.2, 4.5, -194.8)
C8: at (-0.293, -0.083, 1.051); force (-476.5, -85.7, 183.0)
C9: at (-0.955, -1.566, 1.804); force (68.5, 140.9, -75.4)
O10: at (0.245, -2.181, 1.996); force (-35.6, -143.2, 43.3)
C11: at (-1.947, -2.252, 0.915); force (77.2, 64.0, 167.2)
C12: at (-2.437, -2.054, -0.234); force (-55.0, -89.3, 65.1)
C13: at (-3.419, -2.989, -0.397); force (-9.4, 5.1, -46.7)
C14: at (-3.484, -3.747, 0.602); force (-25.9, -84.7, 227.4)
O15: at (-2.590, -3.076, 1.722); force (-48.3, -81.9, -76.9)
C16: at (0.670, 2.354, -0.122); force (89.5, -21.2, -57.1)
C17: at (1.110, 3.451, -0.765); force (68.0, -61.3, -41.0)
H18: at (3.936, 2.235, -2.020); force (205.7, -14.7, -122.6)
H19: at (3.205, 0.128, -0.623); force (-17.5, 34.4, -19.2)
H20: at (1.509, -0.833, 0.883); force (-25.8, 11.3, -14.1)
H21: at (-1.072, 0.591, 0.922); force (-30.6, 30.5, -4.7)
H22: at (-1.216, -1.065, 2.701); force (-36.8, -8.3, 21.5)
H23: at (-0.199, -3.111, 2.335); force (62.2, 61.5, -21.6)
H24: at (-2.234, -1.523, -0.930); force (73.4, 158.1, -181.8)
H25: at (-3.889, -3.216, -1.245); force (-44.1, -10.5, -75.7)
H26: at (-4.069, -4.538, 1.214); force (20.4, 32.8, -48.3)
H27: at (-0.191, 2.422, 0.385); force (-67.2, -6.5, 45.4)
H28: at (0.733, 4.376, -0.965); force (-37.5, 50.8, 7.3)

# CC[C@H]1CC[C@H]1Cc1ccccc1

Energy above the relaxed shape: 55.1 kcal/mol

C1: at (-0.715, 3.535, -0.077); force (-72.0, 20.3, -31.2)
C2: at (0.473, 2.944, 0.501); force (85.0, 16.7, -41.0)
C3: at (1.145, 1.941, -0.447); force (-7.9, -44.9, 36.3)
C4: at (2.469, 1.148, -0.013); force (4.9, 63.9, -42.3)
C5: at (1.994, -0.067, -0.693); force (-74.1, -52.6, -52.1)
C6: at (0.408, 0.503, -0.622); force (121.8, 46.5, 48.5)
C7: at (-0.344, 0.089, 0.559); force (73.7, -123.9, -9.8)
C8: at (-0.815, -1.383, 0.286); force (23.8, -29.2, 57.6)
C9: at (-0.176, -2.519, 1.004); force (-12.3, 67.1, -34.5)
C10: at (-0.571, -3.824, 0.741); force (-56.8, 128.8, -54.2)
C11: at (-1.613, -4.058, -0.112); force (-17.4, 25.6, -4.0)
C12: at (-2.301, -2.954, -0.644); force (-31.0, -52.3, -27.3)
C13: at (-1.937, -1.663, -0.519); force (60.8, 26.8, 44.0)
H14: at (-1.124, 4.291, 0.620); force (1.3, -4.2, -11.2)
H15: at (-1.514, 2.729, -0.132); force (15.1, 23.9, -9.7)
H16: at (-0.588, 4.054, -1.119); force (-2.0, -26.8, 43.9)
H17: at (0.339, 2.544, 1.444); force (-16.4, -26.1, 43.0)
H18: at (1.198, 3.757, 0.703); force (-0.5, -5.6, -4.9)
H19: at (1.224, 2.341, -1.427); force (9.5, 13.3, -19.2)
H20: at (2.508, 1.041, 1.022); force (2.6, -1.6, 41.4)
H21: at (3.420, 1.622, -0.385); force (-18.6, -14.2, 11.0)
H22: at (2.232, -0.095, -1.809); force (-1.1, 0.0, 35.0)
H23: at (2.055, -1.121, -0.285); force (10.4, 30.5, -5.3)
H24: at (-0.159, 0.413, -1.435); force (-45.1, -8.8, -82.6)
H25: at (0.340, 0.081, 1.399); force (-3.3, -0.8, 11.2)
H26: at (-1.136, 0.633, 0.763); force (-88.3, 66.7, 21.5)
H27: at (0.665, -2.272, 1.675); force (-13.0, -7.4, -8.7)
H28: at (-0.080, -4.528, 1.135); force (82.3, -126.8, 70.8)
H29: at (-1.927, -5.060, -0.298); force (-7.0, -8.1, -5.3)
H30: at (-3.182, -3.152, -1.233); force (-3.4, -4.9, -3.7)
H31: at (-2.411, -0.805, -0.910); force (-21.0, 8.3, -17.2)

# COC/C=C\C[SiH3]

Energy above the relaxed shape: 14.0 kcal/mol

C1: at (-1.452, 2.454, -0.478); force (125.9, -199.0, 4.1)
O2: at (-2.110, 1.482, 0.378); force (-13.9, 25.7, -1.8)
C3: at (-1.493, 0.210, 0.498); force (5.3, 10.3, -8.3)
C4: at (-0.226, 0.267, 1.294); force (0.7, 0.6, 0.3)
C5: at (1.000, -0.035, 0.852); force (-0.2, -0.1, -0.3)
C6: at (1.367, -0.530, -0.514); force (-0.1, -0.1, -0.1)
Si7: at (1.378, -2.408, -0.561); force (0.1, 0.4, 0.2)
H8: at (-1.309, 1.918, -1.480); force (-10.3, 26.1, 19.4)
H9: at (-0.378, 2.531, -0.095); force (-30.5, 13.1, -9.9)
H10: at (-1.933, 3.279, -0.522); force (-76.9, 122.5, -2.8)
H11: at (-1.323, -0.215, -0.496); force (0.7, -0.6, -0.3)
H12: at (-2.222, -0.418, 1.007); force (-1.0, 1.4, -0.2)
H13: at (-0.338, 0.607, 2.318); force (0.0, -0.1, -0.5)
H14: at (1.821, 0.040, 1.557); force (0.2, 0.0, 0.2)
H15: at (2.358, -0.167, -0.790); force (0.2, 0.1, 0.0)
H16: at (0.671, -0.173, -1.275); force (0.0, -0.1, 0.0)
H17: at (1.848, -2.897, -1.873); force (0.1, -0.1, -0.2)
H18: at (0.009, -2.902, -0.320); force (-0.3, -0.2, 0.0)
H19: at (2.267, -2.932, 0.494); force (0.1, 0.1, 0.1)